Computed conformers of FCCN=C=S (isolated molecules, atoms numbered as in the SMILES, hydrogens last, from a machine-learned potential, ±0.1 kcal/mol)

conformer	shape	energy above the lowest (kcal/mol)
1	F1-C2-C3-N4 -65°; C2-C3-N4-C5 57°	0.00
2	F1-C2-C3-N4 180°; C2-C3-N4-C5 -179°	0.58